**Computed heats of reaction (isolated molecules, 298.15 K, ±0.7 kcal/mol)**

reaction: type; ΔH (kcal/mol)
CCc1cnc(C(C)=O)cn1 + C#N (hydrogen cyanide) ⇌ CCc1cnc(C(C)(O)C#N)cn1: addition of hydrogen cyanide to the carbonyl group; -9.2
CCc1cnc(C(C)=O)cn1 + [H][H] (hydrogen) ⇌ CCc1cnc(C(C)O)cn1: hydrogenation of the C=O bond; -14.3
CCc1cnc(C(C)C)cn1 + ClCl (chlorine) ⇌ CC(C)c1cnc(C(C)Cl)cn1 + Cl (hydrogen chloride): chlorination of a saturated carbon; -29.1
CCc1cnc(C(C)C)cn1 + ClCl (chlorine) ⇌ CCc1cnc(C(C)C)c(Cl)n1 + Cl (hydrogen chloride): chlorination of the aromatic ring; -30.2
CCc1cnc(C2CC2)cn1 + ClCl (chlorine) ⇌ CCc1cnc(C2CC2Cl)cn1 + Cl (hydrogen chloride): chlorination of a saturated carbon; -28.1
CCc1cnc(C2CC2)cn1 + ClCl (chlorine) ⇌ ClCCc1cnc(C2CC2)cn1 + Cl (hydrogen chloride): chlorination of a saturated carbon; -27.0